Heats of reaction (computed, isolated molecules, 298.15 K, ±0.7 kcal/mol)

reaction	ΔH (kcal/mol)
COC(N)C(=O)NCCN + ClCl (chlorine) → COC(N)C(=O)NC(Cl)CN + Cl (hydrogen chloride)	-33.4
COC(N)C(=O)NCCN + C (methane) → COC(C)N + NCCNC=O	6.7
COC(N)C(=O)NCCN + C (methane) → CCN (ethylamine) + CNC(=O)C(N)OC	5.4
COC(N)C(=O)NCCN + O (water) → COC(N)C(=O)O + NCCN	10.1
COC(N)C(=O)NCCN + ClCl (chlorine) → COC(N)C(=O)NCC(N)Cl + Cl (hydrogen chloride)	-35.4
COc1cc(OC)cc(N(C)C)c1 + ClCl (chlorine) → COc1cc(OC)cc(N(C)CCl)c1 + Cl (hydrogen chloride)	-33.1
COc1cc(OC)cc(N(C)C)c1 + ClCl (chlorine) → COc1cc(OC)c(Cl)c(N(C)C)c1 + Cl (hydrogen chloride)	-25.0
COc1cc(OC)cc(N(C)C)c1 + O[N+](=O)[O-] (nitric acid) → COc1cc(N(C)C)cc(OC)c1[N+](=O)[O-] + O (water)	-23.1
COc1cc(OC)cc(N(C)C)c1 + ClCl (chlorine) → COc1cc(N(C)C)cc(OC)c1Cl + Cl (hydrogen chloride)	-25.1
COc1cc(OC)cc(N(C)C)c1 + ClCl (chlorine) → COc1cc(OCCl)cc(N(C)C)c1 + Cl (hydrogen chloride)	-30.6
COc1cc(OC)cc(N(C)C)c1 + O[N+](=O)[O-] (nitric acid) → COc1cc(OC)c([N+](=O)[O-])c(N(C)C)c1 + O (water)	-22.8
NC(=O)c1cscc1F + ClCl (chlorine) → NC(=O)c1csc(Cl)c1F + Cl (hydrogen chloride)	-23.3
NC(=O)c1cscc1F + O[N+](=O)[O-] (nitric acid) → NC(=O)c1c(F)csc1[N+](=O)[O-] + O (water)	-18.1
NC(=O)c1cscc1F + O[N+](=O)[O-] (nitric acid) → NC(=O)c1csc([N+](=O)[O-])c1F + O (water)	-21.4
NC(=O)c1cscc1F + C (methane) → Cc1cscc1F + NC=O (formamide)	8.4
NC(=O)c1cscc1F + ClCl (chlorine) → NC(=O)c1c(F)csc1Cl + Cl (hydrogen chloride)	-21.5
NC(=O)c1cscc1F + O (water) → N (ammonia) + O=C(O)c1cscc1F	3.6
c1n[nH]c2c1CCOC2 + ClCl (chlorine) → ClC1Cc2cn[nH]c2CO1 + Cl (hydrogen chloride)	-33.2
c1n[nH]c2c1CCOC2 + O[N+](=O)[O-] (nitric acid) → O=[N+]([O-])c1n[nH]c2c1CCOC2 + O (water)	-27.7
c1n[nH]c2c1CCOC2 + ClCl (chlorine) → ClC1COCc2[nH]ncc21 + Cl (hydrogen chloride)	-29.7
c1n[nH]c2c1CCOC2 + ClCl (chlorine) → Clc1n[nH]c2c1CCOC2 + Cl (hydrogen chloride)	-28.6
O=C(NCC(F)(F)F)c1cccc([N+](=O)[O-])c1 + O[N+](=O)[O-] (nitric acid) → O=C(NCC(F)(F)F)c1cc([N+](=O)[O-])ccc1[N+](=O)[O-] + O (water)	-21.0
O=C(NCC(F)(F)F)c1cccc([N+](=O)[O-])c1 + O[N+](=O)[O-] (nitric acid) → O=C(NCC(F)(F)F)c1ccc([N+](=O)[O-])c([N+](=O)[O-])c1 + O (water)	-17.8
O=C(NCC(F)(F)F)c1cccc([N+](=O)[O-])c1 + 3 [H][H] (hydrogen) → Nc1cccc(C(=O)NCC(F)(F)F)c1 + 2 O (water)	-111.2
O=C(NCC(F)(F)F)c1cccc([N+](=O)[O-])c1 + ClCl (chlorine) → O=C(NC(Cl)C(F)(F)F)c1cccc([N+](=O)[O-])c1 + Cl (hydrogen chloride)	-25.7
O=C(NCC(F)(F)F)c1cccc([N+](=O)[O-])c1 + C (methane) → CCNC(=O)c1cccc([N+](=O)[O-])c1 + FC(F)F (fluoroform)	6.3
O=C(NCC(F)(F)F)c1cccc([N+](=O)[O-])c1 + ClCl (chlorine) → O=C(NCC(F)(F)F)c1cc(Cl)cc([N+](=O)[O-])c1 + Cl (hydrogen chloride)	-27.3
O=C(NCC(F)(F)F)c1cccc([N+](=O)[O-])c1 + ClCl (chlorine) → O=C(NCC(F)(F)F)c1ccc(Cl)c([N+](=O)[O-])c1 + Cl (hydrogen chloride)	-21.8
O=C(NCC(F)(F)F)c1cccc([N+](=O)[O-])c1 + O (water) → NCC(F)(F)F + O=C(O)c1cccc([N+](=O)[O-])c1	2.8
C=C(C)C[SiH2][N+](=O)[O-] + ClCl (chlorine) → C=C(CCl)C[SiH2][N+](=O)[O-] + Cl (hydrogen chloride)	-27.4
C=C(C)C[SiH2][N+](=O)[O-] + Cl (hydrogen chloride) → CC(CCl)C[SiH2][N+](=O)[O-]	-12.4
C=C(C)C[SiH2][N+](=O)[O-] + O (water) → CC(CO)C[SiH2][N+](=O)[O-]	-9.6
C=C(C)C[SiH2][N+](=O)[O-] + Br (hydrogen bromide) → CC(CBr)C[SiH2][N+](=O)[O-]	-14.7
C=C(C)C[SiH2][N+](=O)[O-] + C (methane) → C=CC[SiH2][N+](=O)[O-] + CC (ethane)	6.4
C=C(C)C[SiH2][N+](=O)[O-] + ClCl (chlorine) → C=C(C)C(Cl)[SiH2][N+](=O)[O-] + Cl (hydrogen chloride)	-25.7
C=C(C)C[SiH2][N+](=O)[O-] + Br (hydrogen bromide) → CC(C)(Br)C[SiH2][N+](=O)[O-]	-17.7
C=C(C)C[SiH2][N+](=O)[O-] + C=CC=C (1,3-butadiene) → CC1(C[SiH2][N+](=O)[O-])CC=CCC1	-37.6